## Calculated conformers (isolated molecules, atoms numbered as in the SMILES, hydrogens last, machine-learned potential, ±0.4 kJ/mol)

### C=C/C=C(\C=O)C(=O)Br

conformer: shape | energy above the lowest (kJ/mol)
- 1: C1-C2-C3-C4 -180°; C3-C4-C5-O6 0°; C3-C4-C7-O8 180° | 0.00
- 2: C1-C2-C3-C4 180°; C3-C4-C5-O6 16°; C3-C4-C7-O8 15° | 7.28
- 3: C1-C2-C3-C4 -179°; C3-C4-C5-O6 -162°; C3-C4-C7-O8 41° | 18.97
- 4: C1-C2-C3-C4 37°; C3-C4-C5-O6 -41°; C3-C4-C7-O8 -7° | 28.98
- 5: C1-C2-C3-C4 -46°; C3-C4-C5-O6 -29°; C3-C4-C7-O8 177° | 31.42

### C=C/C=C(/C=O)C(=O)C(=O)OC

- 1: C1-C2-C3-C4 -179°; C3-C4-C5-O6 173°; C3-C4-C7-O8 -31°; C4-C7-C9-O10 -51°; C7-C9-O11-C12 179° | 0.00
- 2: C1-C2-C3-C4 -179°; C3-C4-C5-O6 -6°; C3-C4-C7-O8 -28°; C4-C7-C9-O10 -22°; C7-C9-O11-C12 177° | 8.60
- 3: C1-C2-C3-C4 -180°; C3-C4-C5-O6 3°; C3-C4-C7-O8 149°; C4-C7-C9-O10 -50°; C7-C9-O11-C12 176° | 11.06
- 4: C1-C2-C3-C4 178°; C3-C4-C5-O6 3°; C3-C4-C7-O8 155°; C4-C7-C9-O10 121°; C7-C9-O11-C12 -178° | 11.87
- 5: C1-C2-C3-C4 -42°; C3-C4-C5-O6 2°; C3-C4-C7-O8 146°; C4-C7-C9-O10 -41°; C7-C9-O11-C12 177° | 18.20